Geometry, computed (isolated molecules, Å, at the energy minimum)

30
C12H15NO2
H 0.116 -1.355 -1.294
C -1.340 2.247 0.722
H 1.183 -4.072 1.289
C -0.123 -0.353 1.529
C -1.612 0.349 -2.200
C -1.756 -1.058 -1.713
H 2.501 -3.711 0.346
H -0.276 -2.380 2.202
C 0.989 3.024 0.543
H -2.093 -1.060 -0.676
C 1.759 0.160 0.148
H -1.539 2.431 -1.793
H -1.543 3.279 0.424
H 3.083 -1.467 -0.289
C 0.600 0.595 0.799
C 0.145 1.994 0.683
H 0.618 4.030 0.407
H 2.314 0.856 -0.467
O -2.066 1.343 -0.104
N 1.912 -3.404 1.102
H -1.373 0.504 -3.243
H 2.061 2.889 0.580
C 1.465 -2.091 0.979
H -1.040 -0.066 2.025
C 2.190 -1.155 0.236
H -1.740 2.097 1.724
C -1.711 1.425 -1.422
H -2.486 -1.598 -2.313
C 0.303 -1.668 1.628
O -0.539 -1.786 -1.853
SMILES: C=C(CO/C=C\CO)c1ccc(N)cc1

30
C11H16O3
C 0.989 1.513 -0.864
C -0.070 0.331 1.067
C 1.457 -2.974 -3.105
H 2.403 -0.339 -2.329
H -1.872 1.055 4.740
C 0.758 1.392 0.451
H -1.236 2.691 2.965
H 0.200 0.802 -3.836
H -2.206 1.786 1.785
H -3.319 0.755 3.761
C 0.504 0.614 -1.957
O -0.414 -0.670 0.460
H 1.583 2.348 -1.216
H -2.051 -0.922 2.394
H 1.182 -3.514 -4.005
O 0.076 -1.245 -3.976
H 0.368 0.804 3.099
H 1.416 -1.157 -1.118
C 0.891 -1.582 -3.139
C -2.233 0.803 3.745
C 1.380 -0.630 -2.072
H 1.060 -3.491 -2.231
C -1.470 -0.402 3.152
C -1.579 1.702 2.672
H -1.046 -1.128 3.841
O 0.550 1.381 -3.149
H 1.159 2.141 1.122
H 2.541 -2.942 -2.995
H -0.517 0.289 -1.744
C -0.506 0.589 2.481
SMILES: CC(=O)C[C@H](O)/C=C\C(=O)C1CCC1